Dissociation curves of NC[P@@H]S and bromomethane (CBr), N···Br (computed, isolated molecules, molecules kept rigid in the shapes that they have in contact, zero with the same shapes far apart, ±0.1 kcal/mol)

distance (Å)	interaction energy (kcal/mol)
3.14	-2.1
3.34	-3.8
3.54	-4.2
3.74	-4.0
3.94	-3.5
4.24	-2.7
4.54	-2.0
5.04	-1.2
5.54	-0.7
6.54	-0.3
7.54	-0.1
9.54	0.0